Vibrations, computed (isolated molecules, harmonic)

**COC(=O)N(C(=O)n1cc(Br)c(Br)n1)C1CCOCC1, C11H13Br2N3O4**

Harmonic vibrations (cm^-1): 21, 25, 37, 43, 70, 81, 98, 104, 129, 138, 146, 186, 196, 218, 240, 241, 280, 292, 318, 343, 378, 383, 425, 463, 468, 477, 504, 545, 602, 637, 668, 676, 761, 778, 809, 835, 842, 848, 892, 927, 934, 997, 1007, 1013, 1024, 1034, 1069, 1129, 1137, 1162, 1179, 1187, 1195, 1205, 1230, 1268, 1274, 1294, 1301, 1333, 1335, 1341, 1369, 1382, 1388, 1402, 1415, 1419, 1429, 1456, 1483, 1484, 1497, 1500, 1505, 1508, 1515, 1561, 1773, 1815, 2979, 2982, 3048, 3052, 3068, 3081, 3110, 3114, 3118, 3122, 3156, 3184, 3289
Zero-point energy: 6.756 eV
Entropy at 298.15 K (vibrations below 60 cm^-1 counted as 60): 615.3 J/(mol K)
Rotational constants (GHz): 0.403, 0.108, 0.099

**COC(=O)N(C(C)=O)[C@@]1(C)CC[C@@H](C)[C@H]1C, C12H21NO3**

Harmonic vibrations (cm^-1): 44, 63, 73, 88, 114, 128, 143, 159, 188, 197, 205, 222, 236, 242, 262, 296, 311, 323, 341, 361, 375, 415, 431, 468, 509, 534, 590, 612, 632, 722, 761, 802, 813, 822, 858, 894, 927, 964, 974, 985, 1006, 1028, 1036, 1054, 1063, 1071, 1095, 1111, 1136, 1172, 1180, 1187, 1210, 1220, 1232, 1252, 1267, 1303, 1311, 1323, 1337, 1354, 1356, 1384, 1393, 1408, 1412, 1416, 1421, 1470, 1481, 1488, 1492, 1496, 1498, 1502, 1504, 1506, 1509, 1513, 1517, 1523, 1748, 1791, 3032, 3040, 3042, 3045, 3052, 3056, 3066, 3068, 3093, 3103, 3106, 3114, 3122, 3126, 3128, 3136, 3140, 3146, 3150, 3176, 3180
Zero-point energy: 8.802 eV
Entropy at 298.15 K (vibrations below 60 cm^-1 counted as 60): 552.3 J/(mol K)
Rotational constants (GHz): 0.789, 0.434, 0.345

**COC(=O)N(C(C)=O)[C@@H]1C[C@@H]2CCN[C@H](/N=N/c3cnn[nH]3)[C@@H]21, C13H19N7O3**

Harmonic vibrations (cm^-1): 21, 48, 62, 66, 80, 92, 111, 118, 131, 148, 160, 176, 188, 206, 216, 234, 238, 277, 305, 345, 356, 368, 388, 418, 438, 449, 464, 496, 525, 588, 598, 619, 660, 677, 699, 700, 733, 760, 782, 793, 809, 834, 864, 867, 883, 907, 923, 953, 956, 982, 985, 1004, 1010, 1024, 1051, 1061, 1072, 1091, 1104, 1112, 1140, 1143, 1152, 1158, 1186, 1191, 1213, 1218, 1223, 1238, 1247, 1256, 1260, 1272, 1301, 1320, 1327, 1332, 1342, 1367, 1375, 1387, 1391, 1396, 1412, 1420, 1426, 1467, 1476, 1482, 1488, 1491, 1495, 1498, 1508, 1509, 1521, 1546, 1597, 1750, 1759, 2987, 3036, 3051, 3058, 3061, 3070, 3070, 3074, 3085, 3097, 3133, 3139, 3148, 3157, 3175, 3187, 3283, 3444, 3552
Zero-point energy: 9.318 eV
Entropy at 298.15 K (vibrations below 60 cm^-1 counted as 60): 620.0 J/(mol K)
Rotational constants (GHz): 0.306, 0.262, 0.197

**COC(=O)N(C(C)=O)[C@@H]1C[C@@H]2CCN[C@H](/N=N/c3cnn[nH]3)[C@H]21, C13H19N7O3**

Harmonic vibrations (cm^-1): 6, 25, 36, 40, 42, 62, 88, 106, 127, 143, 152, 167, 183, 223, 233, 247, 258, 265, 300, 337, 347, 370, 387, 416, 432, 445, 451, 469, 506, 544, 561, 608, 614, 625, 640, 692, 729, 732, 780, 787, 806, 819, 860, 873, 885, 896, 936, 964, 979, 982, 999, 1020, 1026, 1060, 1066, 1068, 1083, 1088, 1110, 1126, 1136, 1146, 1153, 1165, 1169, 1188, 1191, 1206, 1220, 1231, 1237, 1247, 1272, 1279, 1287, 1310, 1316, 1326, 1338, 1344, 1359, 1370, 1381, 1407, 1414, 1420, 1461, 1465, 1466, 1483, 1483, 1486, 1495, 1496, 1498, 1505, 1508, 1549, 1596, 1757, 1792, 2998, 3032, 3035, 3042, 3069, 3073, 3079, 3087, 3088, 3103, 3154, 3157, 3158, 3172, 3173, 3182, 3284, 3502, 3659
Zero-point energy: 9.300 eV
Entropy at 298.15 K (vibrations below 60 cm^-1 counted as 60): 633.6 J/(mol K)
Rotational constants (GHz): 0.307, 0.223, 0.164

**COC(=O)N(C(C)=O)[C@@H]1C[C@H]2CCN[C@@H](/N=N/c3cnn[nH]3)[C@@H]21, C13H19N7O3**

Harmonic vibrations (cm^-1): 24, 38, 49, 65, 75, 83, 104, 116, 135, 138, 158, 170, 179, 213, 228, 233, 256, 268, 298, 322, 353, 365, 391, 412, 432, 462, 472, 504, 514, 556, 576, 620, 631, 642, 686, 697, 723, 752, 785, 806, 823, 841, 852, 860, 884, 898, 920, 957, 966, 984, 987, 1017, 1030, 1045, 1065, 1075, 1083, 1097, 1104, 1108, 1136, 1143, 1156, 1161, 1182, 1187, 1189, 1210, 1222, 1228, 1237, 1262, 1272, 1278, 1282, 1310, 1318, 1329, 1336, 1363, 1368, 1382, 1386, 1396, 1411, 1423, 1435, 1472, 1476, 1483, 1485, 1488, 1494, 1496, 1496, 1498, 1510, 1554, 1601, 1725, 1798, 3018, 3026, 3030, 3047, 3057, 3070, 3071, 3074, 3085, 3102, 3139, 3156, 3156, 3156, 3168, 3185, 3286, 3494, 3526
Zero-point energy: 9.308 eV
Entropy at 298.15 K (vibrations below 60 cm^-1 counted as 60): 626.0 J/(mol K)
Rotational constants (GHz): 0.368, 0.194, 0.140

**COC(=O)N(C(C)=O)c1[nH]ncc1/C=N\O, C8H10N4O4**

Harmonic vibrations (cm^-1): 26, 40, 72, 76, 92, 116, 144, 179, 186, 216, 229, 243, 265, 339, 349, 391, 416, 428, 435, 467, 564, 573, 584, 609, 625, 684, 718, 775, 807, 848, 874, 914, 918, 940, 950, 979, 1054, 1068, 1137, 1146, 1187, 1223, 1225, 1247, 1287, 1308, 1338, 1347, 1366, 1407, 1413, 1461, 1464, 1482, 1483, 1496, 1506, 1528, 1624, 1708, 1768, 1811, 3069, 3076, 3156, 3158, 3173, 3179, 3186, 3247, 3667, 3835
Zero-point energy: 5.325 eV
Entropy at 298.15 K (vibrations below 60 cm^-1 counted as 60): 520.1 J/(mol K)
Rotational constants (GHz): 0.650, 0.590, 0.411